Reaction energies, computed (isolated molecules, 298.15 K, ±0.03 eV):

reaction: type | heat of reaction (eV) | ΔG (eV)
CC(=O)CC(O)CF + methane (C) -> 2-butanone (CCC(C)=O) + OCCF: exchange of groups with methane | 0.301 | 0.163
CC(=O)CC(O)CF + methanol (CO) -> COC(C)(O)CC(O)CF: addition of methanol to the carbonyl group | -0.424 | 0.171
CC(=O)CC(O)CS + methane (C) -> ethane (CC) + O=CCC(O)CS: exchange of groups with methane | 0.475 | 0.452
CC(=O)CC(O)CS + hydrogen ([H][H]) -> CC(O)CC(O)CS: hydrogenation of the C=O bond | -0.586 | -0.190
CC(=O)CC(O)S(C)(=O)=O + chlorine (ClCl) -> CC(=O)CC(O)S(=O)(=O)CCl + hydrogen chloride (Cl): chlorination of a saturated carbon | -0.978 | -0.951
CC(=O)CC(O)S(C)(=O)=O + water (O) -> CC(O)(O)CC(O)S(C)(=O)=O: hydration of the carbonyl group | -0.304 | 0.234
CC(=O)CC(O)[SiH3] + hydrogen ([H][H]) -> CC(O)CC(O)[SiH3]: hydrogenation of the C=O bond | -0.540 | -0.122
CC(=O)CC(O)[SiH3] + chlorine (ClCl) -> CC(=O)CC(O)([SiH3])Cl + hydrogen chloride (Cl): chlorination of a saturated carbon | -1.481 | -1.423
CC(=O)CC(O)c1ccc(C)cc1 + chlorine (ClCl) -> CC(=O)CC(O)c1ccc(C)cc1Cl + hydrogen chloride (Cl): chlorination of the aromatic ring | -1.320 | -1.279
CC(=O)CC(O)c1ccc(C)cc1 + nitric acid (O[N+](=O)[O-]) -> CC(=O)CC(O)c1ccc(C)cc1[N+](=O)[O-] + water (O): nitration of the aromatic ring with nitric acid | -1.277 | -1.183
CC(=O)CC(O)c1cccs1 -> CC(=O)CC(=O)c1cccs1 + hydrogen ([H][H]): loss of hydrogen from the alcohol | 0.571 | 0.198
CC(=O)CC(O)c1cccs1 + chlorine (ClCl) -> O=C(CCl)CC(O)c1cccs1 + hydrogen chloride (Cl): chlorination of a saturated carbon | -1.044 | -0.975